Relaxed molecules, calculated positions (Å). Atoms in the order of the SMILES, hydrogens last

Positions:
C1 1.872 -1.681 -1.753
C2 0.701 -1.327 -0.870
O3 1.208 -0.977 0.405
C4 0.193 -0.662 1.335
C5 -0.563 0.575 1.000
C6 -1.846 0.804 0.621
C7 -1.967 2.219 0.433
C8 -0.745 2.734 0.712
O9 0.124 1.750 1.061
H10 2.545 -0.830 -1.843
H11 1.525 -1.957 -2.747
H12 2.428 -2.516 -1.332
H13 0.015 -2.177 -0.770
H14 0.134 -0.492 -1.293
H15 -0.525 -1.485 1.415
H16 0.697 -0.543 2.291
H17 -2.608 0.057 0.490
H18 -2.839 2.773 0.135
H19 -0.348 3.731 0.710

Bonds of each atom but hydrogen, with their lengths:
C1: C2 1.509, H10 1.089, H11 1.088, H12 1.088
C2: C1 1.509, O3 1.416, H13 1.097, H14 1.094
O3: C2 1.416, C4 1.412
C4: O3 1.412, C5 1.488, H15 1.095, H16 1.087
C5: C4 1.488, C6 1.357, O9 1.362
C6: C5 1.357, C7 1.433, H17 1.075
C7: C6 1.433, C8 1.355, H18 1.075
C8: C7 1.355, O9 1.358, H19 1.073
O9: C5 1.362, C8 1.358

Aromatic bonds: C5:C6, C5:O9, C6:C7, C7:C8, C8:O9

SMILES: CCOCc1ccco1

---

Positions:
O1 -0.896 4.230 -4.497
N2 -1.362 4.192 -3.367
O3 -2.119 5.028 -2.896
C4 -0.986 3.060 -2.515
C5 -0.116 2.105 -3.017
C6 0.237 1.038 -2.204
C7 -0.283 0.919 -0.911
C8 0.074 -0.206 -0.053
C9 0.093 -0.339 1.322
C10 0.531 -1.658 1.563
C11 0.736 -2.314 2.865
C12 0.426 -3.785 3.004
C13 1.848 -3.320 3.018
N14 0.760 -2.302 0.420
N15 0.490 -1.400 -0.540
C16 -1.158 1.902 -0.439
C17 -1.511 2.980 -1.234
H18 0.276 2.211 -4.016
H19 0.945 0.309 -2.575
H20 -0.143 0.416 2.051
H21 0.521 -1.689 3.719
H22 0.076 -4.279 2.111
H23 -0.013 -4.117 3.933
H24 2.383 -3.335 3.956
H25 2.439 -3.508 2.135
H26 0.518 -1.693 -1.500
H27 -1.576 1.809 0.553
H28 -2.186 3.744 -0.886

Bonds of each atom but hydrogen, with their lengths:
O1: N2 1.223
N2: O1 1.223, O3 1.222, C4 1.466
O3: N2 1.222
C4: N2 1.466, C5 1.386, C17 1.387
C5: C4 1.386, C6 1.387, H18 1.078
C6: C5 1.387, C7 1.399, H19 1.082
C7: C6 1.399, C8 1.459, C16 1.398
C8: C7 1.459, C9 1.382, N15 1.355
C9: C8 1.382, C10 1.411, H20 1.076
C10: C9 1.411, C11 1.472, N14 1.332
C11: C10 1.472, C12 1.510, C13 1.507, H21 1.080
C12: C11 1.510, C13 1.496, H22 1.079, H23 1.080
C13: C11 1.507, C12 1.496, H24 1.080, H25 1.079
N14: C10 1.332, N15 1.345
N15: C8 1.355, N14 1.345, H26 1.004
C16: C7 1.398, C17 1.385, H27 1.080
C17: C4 1.387, C16 1.385, H28 1.077

Double bond: O1=N2
Aromatic bonds: C4:C5, C4:C17, C5:C6, C6:C7, C7:C16, C8:C9, C8:N15, C9:C10, C10:N14, N14:N15, C16:C17

SMILES: O=[N+]([O-])c1ccc(-c2cc(C3CC3)n[nH]2)cc1